Reaction enthalpies from bond strengths, calculated (isolated molecules, 298.15 K, bond dissociation enthalpies in kJ/mol, machine-learned potential, ±2 kJ/mol)

COc1cccc(C(=O)CC(C)(C)C)c1 + methane, C -> COc1cccc(C)c1 + CC(C)(C)CC=O; broken C-C in COc1cccc(C(=O)CC(C)(C)C)c1 406.1, C-H in methane, C 438.0; formed C-C in COc1cccc(C)c1 430.6, C-H in CC(C)(C)CC=O 368.8; ΔH 844.1 - 799.4 = 44.7 kJ/mol

COS(=O)(=O)OCC(=O)O + hydrogen bromide, Br -> COS(=O)(=O)OCBr + formic acid, O=CO; broken C-C in COS(=O)(=O)OCC(=O)O 380.4, Br-H in hydrogen bromide, Br 364.7; formed C-Br in COS(=O)(=O)OCBr 288.7, C-H in formic acid, O=CO 411.6; ΔH 745.1 - 700.3 = 44.8 kJ/mol